Calculated heats of reaction (isolated molecules, 298.15 K, from a machine-learned potential, ±0.04 eV)

| reaction | type | ΔH (eV) |
| --- | --- | --- |
| CN(C)C1NCCCS1 + chlorine, ClCl = CN(C)C1NC(Cl)CCS1 + hydrogen chloride, Cl | chlorination of a saturated carbon | -1.367 |
| CC(=O)ON1CCC(c2ccccc2)CC1 + nitric acid, O[N+](=O)[O-] = CC(=O)ON1CCC(c2ccc([N+](=O)[O-])cc2)CC1 + water, O | nitration of the aromatic ring with nitric acid | -1.308 |